Conformers (computed, isolated molecules, atoms numbered as in the SMILES, hydrogens last, ±0.004 eV)

**C#C[C@H]1SCC[C@H]2[C@H](C)CO[C@@H](Cl)C[C@@]12SC**

{"conformer": "1", "shape": "C14-C15-S16-C17 69°", "delta_e_ev": 0.000}
{"conformer": "2", "shape": "C14-C15-S16-C17 61°", "delta_e_ev": 0.031}
{"conformer": "3", "shape": "C14-C15-S16-C17 -175°", "delta_e_ev": 0.111}

**C#C[C@H]1SCC[C@H]2[C@@H](C)CO[C@H](Cl)C[C@]12SC**

{"conformer": "1", "shape": "C14-C15-S16-C17 -61°", "delta_e_ev": 0.000}
{"conformer": "2", "shape": "C14-C15-S16-C17 -42°; C2 on C3 equatorial; C8 on C7 equatorial; C14 on C15 equatorial; S16 on C15 axial", "delta_e_ev": 0.025}
{"conformer": "3", "shape": "C14-C15-S16-C17 -58°; C2 on C3 equatorial; C8 on C7 equatorial; C14 on C15 equatorial; S16 on C15 axial", "delta_e_ev": 0.045}
{"conformer": "4", "shape": "C14-C15-S16-C17 -161°; C2 on C3 equatorial; C8 on C7 equatorial; C14 on C15 equatorial; S16 on C15 axial", "delta_e_ev": 0.075}

**C#C[C@H]1SCC[C@H]2[C@@H](C)CO[C@H](Cl)C[C@@]12SC**

{"conformer": "1", "shape": "C14-C15-S16-C17 32°; C2 on C3 equatorial; C8 on C7 equatorial; C14 on C15 axial; S16 on C15 equatorial", "delta_e_ev": 0.000}
{"conformer": "2", "shape": "C14-C15-S16-C17 47°", "delta_e_ev": 0.152}
{"conformer": "3", "shape": "C14-C15-S16-C17 176°", "delta_e_ev": 0.221}
{"conformer": "4", "shape": "C14-C15-S16-C17 54°; C2 on C3 equatorial; C8 on C7 equatorial; C14 on C15 axial; S16 on C15 equatorial", "delta_e_ev": 0.302}

**CC(=O)C/C(=N/O)Oc1ccccc1**

{"conformer": "1", "shape": "C1-C2-C4-C5 -163°; C2-C4-C5-N6 -112°; C5-N6-O7-H20 -180°; C4-C5-O8-C9 -138°; C5-O8-C9-C10 37°", "delta_e_ev": 0.000}
{"conformer": "2", "shape": "C1-C2-C4-C5 -160°; C2-C4-C5-N6 -114°; C5-N6-O7-H20 -179°; C4-C5-O8-C9 17°; C5-O8-C9-C10 -109°", "delta_e_ev": 0.012}
{"conformer": "3", "shape": "C1-C2-C4-C5 -40°; C2-C4-C5-N6 111°; C5-N6-O7-H20 -179°; C4-C5-O8-C9 -39°; C5-O8-C9-C10 -60°", "delta_e_ev": 0.019}
{"conformer": "4", "shape": "C1-C2-C4-C5 37°; C2-C4-C5-N6 -112°; C5-N6-O7-H20 179°; C4-C5-O8-C9 35°; C5-O8-C9-C10 -120°", "delta_e_ev": 0.019}
{"conformer": "5", "shape": "C1-C2-C4-C5 -173°; C2-C4-C5-N6 -115°; C5-N6-O7-H20 -2°; C4-C5-O8-C9 26°; C5-O8-C9-C10 68°", "delta_e_ev": 0.033}

**CC(=O)C/C(=N\O)Oc1ccccc1**

{"conformer": "1", "shape": "C1-C2-C4-C5 -176°; C2-C4-C5-N6 90°; C5-N6-O7-H20 -178°; C4-C5-O8-C9 162°; C5-O8-C9-C10 114°", "delta_e_ev": 0.000}
{"conformer": "2", "shape": "C1-C2-C4-C5 168°; C2-C4-C5-N6 -84°; C5-N6-O7-H20 178°; C4-C5-O8-C9 -163°; C5-O8-C9-C10 -114°", "delta_e_ev": 0.000}
{"conformer": "3", "shape": "C1-C2-C4-C5 33°; C2-C4-C5-N6 -97°; C5-N6-O7-H20 -176°; C4-C5-O8-C9 -178°; C5-O8-C9-C10 -84°", "delta_e_ev": 0.013}
{"conformer": "4", "shape": "C1-C2-C4-C5 28°; C2-C4-C5-N6 68°; C5-N6-O7-H20 179°; C4-C5-O8-C9 179°; C5-O8-C9-C10 -94°", "delta_e_ev": 0.018}

**CN(C)c1cc([S@](C)=O)on1**

{"conformer": "1", "shape": "C1-N2-C4-C5 33°; C5-C6-S7-C8 122°", "delta_e_ev": 0.000}
{"conformer": "2", "shape": "C1-N2-C4-C5 -33°; C5-C6-S7-C8 121°", "delta_e_ev": 0.002}
{"conformer": "3", "shape": "C1-N2-C4-C5 -173°; C5-C6-S7-C8 -142°", "delta_e_ev": 0.074}
{"conformer": "4", "shape": "C1-N2-C4-C5 173°; C5-C6-S7-C8 -137°", "delta_e_ev": 0.081}